Calculated positions (Å) and forces (meV/Å, ±9), a distorted molecule. Atoms in the order of the SMILES, hydrogens last

FC(F)(F)OCOCOCC1CC1

Energy above the relaxed shape: 9160 meV

F1: at (0.851, 2.928, 4.110); force (1757, 1587, 2996)
C2: at (-0.042, 2.096, 3.704); force (9389, -3589, -3769)
F3: at (-1.123, 2.428, 3.938); force (-11780, 4887, 1772)
F4: at (0.027, 0.910, 4.321); force (1743, -1305, 142)
O5: at (0.328, 2.094, 2.384); force (-2774, -2949, -1630)
C6: at (-0.532, 1.110, 1.523); force (15231, 1040, -826)
O7: at (0.068, -0.162, 1.618); force (-7870, 697, 3692)
C8: at (1.093, -0.397, 0.994); force (7162, -4185, -6051)
O9: at (1.030, -0.082, -0.582); force (-176, -1991, 3440)
C10: at (0.374, -1.249, -0.977); force (776, -2107, 5393)
C11: at (0.195, -1.330, -2.259); force (1246, 4337, -16717)
C12: at (-0.604, -0.135, -2.932); force (-4978, -3199, 2533)
C13: at (-0.953, -1.739, -3.247); force (4150, 1342, -1564)
H14: at (-0.217, 1.518, 0.645); force (-576, 923, -2798)
H15: at (-1.361, 1.045, 1.817); force (-12135, -578, 3992)
H16: at (1.907, 0.156, 1.218); force (2591, 2304, 907)
H17: at (1.531, -1.552, 1.060); force (-1806, 2742, -6)
H18: at (-0.643, -1.308, -0.640); force (-712, -97, 1440)
H19: at (0.842, -2.274, -0.868); force (350, 1008, 1790)
H20: at (1.223, -1.122, -3.180); force (-2109, -1276, 3418)
H21: at (-1.601, 0.341, -2.396); force (2729, -1304, -852)
H22: at (-0.497, 0.329, -3.837); force (1392, 1247, -1852)
H23: at (-1.681, -2.115, -2.650); force (-2766, -1216, 835)
H24: at (-0.675, -2.280, -4.364); force (-837, 1684, 3718)